# Conformers (calculated, gas phase, atoms numbered as in the SMILES, hydrogens last, ±0.4 kJ/mol)

## C=C(C)C(=N)CCCl

{"conformer": "1", "shape": "C1-C2-C4-N5 180°; C2-C4-C6-C7 180°; C4-C6-C7-Cl8 179°", "delta_e_kj_per_mol": 0.00}
{"conformer": "2", "shape": "C1-C2-C4-N5 -179°; C2-C4-C6-C7 79°; C4-C6-C7-Cl8 -179°", "delta_e_kj_per_mol": 4.62}
{"conformer": "3", "shape": "C1-C2-C4-N5 175°; C2-C4-C6-C7 -75°; C4-C6-C7-Cl8 -64°", "delta_e_kj_per_mol": 5.37}
{"conformer": "4", "shape": "C1-C2-C4-N5 -179°; C2-C4-C6-C7 81°; C4-C6-C7-Cl8 -178°", "delta_e_kj_per_mol": 5.87}
{"conformer": "5", "shape": "C1-C2-C4-N5 41°; C2-C4-C6-C7 175°; C4-C6-C7-Cl8 -179°", "delta_e_kj_per_mol": 7.84}

## C#CCN(C)C(=O)CCc1ccccc1

{"conformer": "1", "shape": "C2-C3-N4-C5 -89°; C3-N4-C6-O7 176°; N4-C6-C8-C9 106°; C6-C8-C9-C10 -67°; C8-C9-C10-C11 87°", "delta_e_kj_per_mol": 0.00}
{"conformer": "2", "shape": "C2-C3-N4-C5 63°; C3-N4-C6-O7 -8°; N4-C6-C8-C9 -164°; C6-C8-C9-C10 77°; C8-C9-C10-C11 87°", "delta_e_kj_per_mol": 3.74}
{"conformer": "3", "shape": "C2-C3-N4-C5 83°; C3-N4-C6-O7 174°; N4-C6-C8-C9 161°; C6-C8-C9-C10 -74°; C8-C9-C10-C11 94°", "delta_e_kj_per_mol": 3.82}
{"conformer": "4", "shape": "C2-C3-N4-C5 63°; C3-N4-C6-O7 -9°; N4-C6-C8-C9 179°; C6-C8-C9-C10 180°; C8-C9-C10-C11 -85°", "delta_e_kj_per_mol": 3.86}
{"conformer": "5", "shape": "C2-C3-N4-C5 75°; C3-N4-C6-O7 167°; N4-C6-C8-C9 -179°; C6-C8-C9-C10 178°; C8-C9-C10-C11 -92°", "delta_e_kj_per_mol": 4.13}

## CN[C@@H](CO)c1ncc(N)nn1

{"conformer": "1", "shape": "C1-N2-C3-C4 167°; N2-C3-C4-O5 -55°; C3-C4-O5-H20 39°; N2-C3-C6-N7 -42°; C8-C9-N10-H22 -167°; hydrogen bond O5-H···N2 2.20 Å", "delta_e_kj_per_mol": 0.00}
{"conformer": "2", "shape": "C1-N2-C3-C4 88°; N2-C3-C4-O5 55°; C3-C4-O5-H20 -41°; N2-C3-C6-N7 -173°; C8-C9-N10-H22 -166°; hydrogen bond O5-H···N2 2.21 Å", "delta_e_kj_per_mol": 2.38}
{"conformer": "3", "shape": "C1-N2-C3-C4 -175°; N2-C3-C4-O5 56°; C3-C4-O5-H20 51°; N2-C3-C6-N7 110°; C8-C9-N10-H22 166°; hydrogen bond O5-H···N12 2.05 Å", "delta_e_kj_per_mol": 4.38}
{"conformer": "4", "shape": "C1-N2-C3-C4 80°; N2-C3-C4-O5 -167°; C3-C4-O5-H20 -65°; N2-C3-C6-N7 36°; C8-C9-N10-H22 -30°; hydrogen bond N2-H···N7 2.20 Å; hydrogen bond O5-H···N12 2.10 Å", "delta_e_kj_per_mol": 6.13}
{"conformer": "5", "shape": "C1-N2-C3-C4 -75°; N2-C3-C4-O5 -53°; C3-C4-O5-H20 36°; N2-C3-C6-N7 57°; C8-C9-N10-H22 167°; hydrogen bond O5-H···N2 2.16 Å", "delta_e_kj_per_mol": 7.46}

## CC(=O)[C@@H]1CC[C@H]1CCl

{"conformer": "1", "shape": "C1-C2-C4-C5 -62°; C6-C7-C8-Cl9 54°", "delta_e_kj_per_mol": 0.00}
{"conformer": "2", "shape": "C1-C2-C4-C5 -135°; C6-C7-C8-Cl9 169°", "delta_e_kj_per_mol": 0.79}
{"conformer": "3", "shape": "C1-C2-C4-C5 -67°; C6-C7-C8-Cl9 -67°", "delta_e_kj_per_mol": 2.88}
{"conformer": "4", "shape": "C1-C2-C4-C5 -171°; C6-C7-C8-Cl9 56°", "delta_e_kj_per_mol": 3.53}

## C(=C/C[C@@H]1CO1)/Cc1ccccc1

{"conformer": "1", "shape": "C1-C2-C3-C4 101°; C2-C3-C4-C5 -96°; C2-C1-C7-C8 -115°; C1-C7-C8-C9 39°", "delta_e_kj_per_mol": 0.00}
{"conformer": "2", "shape": "C1-C2-C3-C4 -113°; C2-C3-C4-C5 28°; C2-C1-C7-C8 106°; C1-C7-C8-C9 90°", "delta_e_kj_per_mol": 0.31}
{"conformer": "3", "shape": "C1-C2-C3-C4 -117°; C2-C3-C4-C5 28°; C2-C1-C7-C8 112°; C1-C7-C8-C9 -80°", "delta_e_kj_per_mol": 0.45}
{"conformer": "4", "shape": "C1-C2-C3-C4 -114°; C2-C3-C4-C5 -94°; C2-C1-C7-C8 117°; C1-C7-C8-C9 105°", "delta_e_kj_per_mol": 1.60}
{"conformer": "5", "shape": "C1-C2-C3-C4 -92°; C2-C3-C4-C5 148°; C2-C1-C7-C8 -118°; C1-C7-C8-C9 54°", "delta_e_kj_per_mol": 1.65}

## C(=C\C[C@@H]1CO1)/Cc1ccccc1

{"conformer": "1", "shape": "C1-C2-C3-C4 -115°; C2-C3-C4-C5 28°; C2-C1-C7-C8 -115°; C1-C7-C8-C9 76°", "delta_e_kj_per_mol": 0.00}
{"conformer": "2", "shape": "C1-C2-C3-C4 120°; C2-C3-C4-C5 144°; C2-C1-C7-C8 119°; C1-C7-C8-C9 -66°", "delta_e_kj_per_mol": 0.38}
{"conformer": "3", "shape": "C1-C2-C3-C4 -116°; C2-C3-C4-C5 -91°; C2-C1-C7-C8 0°; C1-C7-C8-C9 88°", "delta_e_kj_per_mol": 0.65}
{"conformer": "4", "shape": "C1-C2-C3-C4 121°; C2-C3-C4-C5 143°; C2-C1-C7-C8 121°; C1-C7-C8-C9 132°", "delta_e_kj_per_mol": 0.68}
{"conformer": "5", "shape": "C1-C2-C3-C4 119°; C2-C3-C4-C5 143°; C2-C1-C7-C8 -120°; C1-C7-C8-C9 79°", "delta_e_kj_per_mol": 1.27}